Electron affinities of radicals (calculated, isolated molecules, 298.15 K, machine-learned potential, ±0.5 kcal/mol)

radical,anion,electron affinity (kcal/mol)
[CH2]C(=O)C1COC([N+](=O)[O-])C1,[CH2-]C(=O)C1COC([N+](=O)[O-])C1,58.1
CC(=O)[C]1COC([N+](=O)[O-])C1,CC(=O)[C-]1COC([N+](=O)[O-])C1,50.6